# Electron affinities of radicals, calculated (isolated molecules, 298.15 K, ±2 kJ/mol)

| radical | anion | electron affinity (kJ/mol) |
| --- | --- | --- |
| O=C[CH]CC(=O)c1ccc([N+](=O)[O-])cc1 | O=C[CH-]CC(=O)c1ccc([N+](=O)[O-])cc1 | 270 |
| O=CC[CH]C(=O)c1ccc([N+](=O)[O-])cc1 | O=CC[CH-]C(=O)c1ccc([N+](=O)[O-])cc1 | 278 |
| O=C[CH]CC(=O)c1ccccc1 | O=C[CH-]CC(=O)c1ccccc1 | 231 |
| O=CC[CH]C(=O)c1ccccc1 | O=CC[CH-]C(=O)c1ccccc1 | 233 |